Computed reaction energies (isolated molecules, 298.15 K, ±3 kJ/mol):

reaction	type	heat of reaction (kJ/mol)	Gibbs energy of reaction (kJ/mol)
C#CCCC(F)C1CO1 + C -> C#C + CCCC(F)C1CO1	exchange of groups with methane	30	29
C#CCCC(F)C1CO1 + ClCl -> C#CCC(Cl)C(F)C1CO1 + Cl	chlorination of a saturated carbon	-117	-112
CC(=O)c1nncs1 + CN -> CN=C(C)c1nncs1 + O	imine formation with methylamine	-14	-10
CC(=O)c1nncs1 + C#N -> CC(O)(C#N)c1nncs1	addition of hydrogen cyanide to the carbonyl group	-29	20
CCCCC(C)C=O + C#N -> CCCCC(C)C(O)C#N	addition of hydrogen cyanide to the carbonyl group	-57	-11
CCCCC(C)C=O + CO -> CCCCC(C)C(O)OC	addition of methanol to the carbonyl group	-47	7
C#Cc1nccnn1 + O[N+](=O)[O-] -> C#Cc1nncc([N+](=O)[O-])n1 + O	nitration of the aromatic ring with nitric acid	-98	-93
C#Cc1nccnn1 + C -> C#C + Cc1nccnn1	exchange of groups with methane	3	1